Calculated reaction enthalpies from bond strengths (gas phase, 298.15 K, bond dissociation enthalpies in kJ/mol, from a machine-learned potential, ±1.9 kJ/mol)

C#CCC=C=O + chloromethane, CCl -> CCC=C=O + chloroacetylene, C#CCl; broken C-C in C#CCC=C=O 467.7, C-Cl in chloromethane, CCl 349.7; formed C-C in CCC=C=O 327.5, C-Cl in chloroacetylene, C#CCl 458.6; ΔH 817.4 - 786.1 = 31.3 kJ/mol

NCc1coc(CN)n1 + hydrogen chloride, Cl -> NCc1nc(C(N)Cl)co1 + hydrogen, [H][H]; broken C-H in NCc1coc(CN)n1 340.1, Cl-H in hydrogen chloride, Cl 431.1; formed C-Cl in NCc1nc(C(N)Cl)co1 291.7, H-H in hydrogen, [H][H] 435.4; ΔH 771.2 - 727.1 = 44.1 kJ/mol

[SiH3]CC=S + hydrogen peroxide, OO -> OC(=S)C[SiH3] + water, O; broken C-H in [SiH3]CC=S 379.1, O-O in hydrogen peroxide, OO 209.5; formed C-O in OC(=S)C[SiH3] 432.2, H-O in water, O 496.4; ΔH 588.6 - 928.6 = -340.0 kJ/mol

cyclopentanone, O=C1CCCC1 + hydrogen sulfide, S -> O=C1CCCC1S + hydrogen, [H][H]; broken C-H in cyclopentanone, O=C1CCCC1 383.9, S-H in hydrogen sulfide, S 380.5; formed C-S in O=C1CCCC1S 277.6, H-H in hydrogen, [H][H] 435.4; ΔH 764.4 - 713.0 = 51.4 kJ/mol

Sc1ccc(Cl)cn1 + hydrogen peroxide, OO -> Oc1cc(Cl)cnc1S + water, O; broken C-H in Sc1ccc(Cl)cn1 475.0, O-O in hydrogen peroxide, OO 209.5; formed C-O in Oc1cc(Cl)cnc1S 468.5, H-O in water, O 496.4; ΔH 684.5 - 964.9 = -280.4 kJ/mol

O=CCC=CCBr + hydrogen, [H][H] -> hydrogen bromide, Br + CC=CCC=O; broken Br-C in O=CCC=CCBr 236.4, H-H in hydrogen, [H][H] 435.4; formed Br-H in hydrogen bromide, Br 364.7, C-H in CC=CCC=O 365.7; ΔH 671.8 - 730.4 = -58.6 kJ/mol